Effects of one substituent (calculated, isolated molecules, 298.15 K, ±0.6 kcal/mol):

Bond dissociation enthalpy:

| substituent | molecule | product | bond dissociation enthalpy (kcal/mol) |
| --- | --- | --- | --- |
| dimethylphosphino | CP(C)CC(F)CCl | CP(C)C[CH]CCl + [F] | 110.8 |
| hydroxymethyl | OCCC(F)CCl | OCC[CH]CCl + [F] | 111.5 |
| H | CC(F)CCl | C[CH]CCl + [F] | 112.4 |
| fluoromethyl | FCCC(F)CCl | FCC[CH]CCl + [F] | 112.5 |
| acetyl | CC(=O)CC(F)CCl | CC(=O)C[CH]CCl + [F] | 112.6 |
| propargyl | C#CCCC(F)CCl | C#CCC[CH]CCl + [F] | 112.8 |

Deprotonation enthalpy:

| substituent | molecule | product | deprotonation enthalpy (kcal/mol) |
| --- | --- | --- | --- |
| cyano | CC(=O)NCC(O)CC#N | CC(=O)NCC([O-])CC#N | 350.3 |
| azido | CC(=O)NCC(O)CN=[N+]=[N-] | CC(=O)NCC([O-])CN=[N+]=[N-] | 352.1 |
| bromo | CC(=O)NCC(O)CBr | CC(=O)NCC([O-])CBr | 352.2 |
| mercapto | CC(=O)NCC(O)CS | CC(=O)NCC([O-])CS | 355.1 |
| benzyl | CC(=O)NCC(O)CCc1ccccc1 | CC(=O)NCC([O-])CCc1ccccc1 | 356.6 |
| methoxycarbonyl | COC(=O)CC(O)CNC(C)=O | COC(=O)CC([O-])CNC(C)=O | 357.3 |
| phenyl | CC(=O)NCC(O)Cc1ccccc1 | CC(=O)NCC([O-])Cc1ccccc1 | 357.5 |
| isopropyl | CC(=O)NCC(O)CC(C)C | CC(=O)NCC([O-])CC(C)C | 357.6 |
| hydroxy | CC(=O)NCC(O)CO | CC(=O)NCC([O-])CO | 358.3 |
| ethyl | CCCC(O)CNC(C)=O | CCCC([O-])CNC(C)=O | 359.4 |
| cyclopropyl | CC(=O)NCC(O)CC1CC1 | CC(=O)NCC([O-])CC1CC1 | 359.5 |
| methyl | CCC(O)CNC(C)=O | CCC([O-])CNC(C)=O | 360.0 |

Proton affinity:

| substituent | molecule | product | proton affinity (kcal/mol) |
| --- | --- | --- | --- |
| cyano | C#Cc1ccc2ccc(C#N)cc2n1 | C#Cc1ccc2ccc(C#N)cc2[nH+]1 | 218.9 |
| methylsulfonyl | C#Cc1ccc2ccc(S(C)(=O)=O)cc2n1 | C#Cc1ccc2ccc(S(C)(=O)=O)cc2[nH+]1 | 221.8 |
| formyl | C#Cc1ccc2ccc(C=O)cc2n1 | C#Cc1ccc2ccc(C=O)cc2[nH+]1 | 222.6 |
| carboxy | C#Cc1ccc2ccc(C(=O)O)cc2n1 | C#Cc1ccc2ccc(C(=O)O)cc2[nH+]1 | 224.5 |
| methoxycarbonyl | C#Cc1ccc2ccc(C(=O)OC)cc2n1 | C#Cc1ccc2ccc(C(=O)OC)cc2[nH+]1 | 226.5 |
| hydroxy | C#Cc1ccc2ccc(O)cc2n1 | C#Cc1ccc2ccc(O)cc2[nH+]1 | 229.7 |
| vinyl | C#Cc1ccc2ccc(C=C)cc2n1 | C#Cc1ccc2ccc(C=C)cc2[nH+]1 | 229.8 |
| methyl | C#Cc1ccc2ccc(C)cc2n1 | C#Cc1ccc2ccc(C)cc2[nH+]1 | 230.4 |
| phenyl | C#Cc1ccc2ccc(-c3ccccc3)cc2n1 | C#Cc1ccc2ccc(-c3ccccc3)cc2[nH+]1 | 231.0 |
| hydroxymethyl | C#Cc1ccc2ccc(CO)cc2n1 | C#Cc1ccc2ccc(CO)cc2[nH+]1 | 231.4 |
| cyclopropyl | C#Cc1ccc2ccc(C3CC3)cc2n1 | C#Cc1ccc2ccc(C3CC3)cc2[nH+]1 | 232.1 |
| amino | C#Cc1ccc2ccc(N)cc2n1 | C#Cc1ccc2ccc(N)cc2[nH+]1 | 235.6 |